Calculated reaction enthalpies from bond strengths (isolated molecules, 298.15 K, bond dissociation enthalpies in kcal/mol, machine-learned potential, ±0.6 kcal/mol)

CC(C)c1cc2cccc(Br)c2[nH]1 + S → CC(C)c1cc2cccc(S)c2[nH]1 + Br
Broken: C-Br in CC(C)c1cc2cccc(Br)c2[nH]1 83.7, S-H in S 90.9
Formed: C-S in CC(C)c1cc2cccc(S)c2[nH]1 90.2, Br-H in Br 87.2
ΔH = 174.6 - 177.4 = -2.8 kcal/mol